## Calculated reaction enthalpies from bond strengths (gas phase, 298.15 K, bond dissociation enthalpies in kcal/mol, from a machine-learned potential, ±0.5 kcal/mol)

COC(=O)COC(=O)O + O -> 2 COC(=O)O
Broken: C-C in COC(=O)COC(=O)O 91.1, O-H in O 118.6
Formed: C-O in COC(=O)O 111.9, C-H in COC(=O)O 100.1
ΔH = 209.7 - 212.0 = -2.3 kcal/mol